Calculated reaction energies (isolated molecules, 298.15 K, from a machine-learned potential, ±0.7 kcal/mol):

reaction: type | reaction enthalpy (kcal/mol) | ΔG (kcal/mol)
ON1CCC(Cl)CC1 -> ON1CC=CCC1 + hydrogen chloride (Cl): loss of hydrogen chloride | 16.7 | 5.8
CCOC(=O)COS(=O)(=O)O + methane (C) -> CCOC=O + CCOS(=O)(=O)O: exchange of groups with methane | 9.2 | 5.5
Clc1cccc(CCc2ccccc2)c1 + chlorine (ClCl) -> Clc1cccc(C(Cl)Cc2ccccc2)c1 + hydrogen chloride (Cl): chlorination of a saturated carbon | -29.7 | -29.0
Cc1ccc(C2C=CCC2)cc1 + hydrogen ([H][H]) -> (4-methylphenyl)cyclopentane (Cc1ccc(C2CCCC2)cc1): hydrogenation of the C=C bond | -26.1 | -17.8
C#CC(=S)CCN + chlorine (ClCl) -> C#CC(=S)C(Cl)CN + hydrogen chloride (Cl): chlorination of a saturated carbon | -28.5 | -27.8
COc1cc(C(N)=O)ccc1NC(C)=O + chlorine (ClCl) -> COc1cc(C(N)=O)c(Cl)cc1NC(C)=O + hydrogen chloride (Cl): chlorination of the aromatic ring | -26.7 | -26.1
CS(=O)(=O)C=NN + hydrogen ([H][H]) -> CS(=O)(=O)CNN: hydrogenation of the C=N bond | -18.8 | -10.5
O=C(O)CC(CO)CCC(F)(F)F + chlorine (ClCl) -> O=C(O)CC(CCC(F)(F)F)C(O)Cl + hydrogen chloride (Cl): chlorination of a saturated carbon | -35.6 | -34.5
Fc1ccncc1S + chlorine (ClCl) -> Fc1cc(Cl)ncc1S + hydrogen chloride (Cl): chlorination of the aromatic ring | -29.6 | -29.2
CCC=CCOC(C)=O + hydrogen bromide (Br) -> CCC(Br)CCOC(C)=O: addition of hydrogen bromide to the C=C bond | -19.0 | -7.7
CC(=O)ON=Cc1ccncc1 + methane (C) -> C=NOC(C)=O + Cc1ccncc1: exchange of groups with methane | 7.3 | 5.3